# Bond dissociation enthalpies (computed, gas phase, 298.15 K, some bonds left out, from a machine-learned potential, ±2 kJ/mol)

## COC(=O)c1ncccc1C=O

bond: radicals formed; bond dissociation enthalpy (kJ/mol)
- C-H: COC(=O)c1ncc[c]c1C=O + hydrogen atom ([H]); 479
- C-H: COC(=O)c1nc[c]cc1C=O + hydrogen atom ([H]); 475
- C-H: COC(=O)c1n[c]ccc1C=O + hydrogen atom ([H]); 451
- C-O: methoxy radical (C[O]) + O=[C]c1ncccc1C=O; 418
- C-H: [CH2]OC(=O)c1ncccc1C=O + hydrogen atom ([H]); 416
- C-C: COC(=O)c1[c]cccn1 + formyl radical ([CH]=O); 405
- C-C: CO[C]=O + O=Cc1[c]nccc1; 405
- C-H: COC(=O)c1ncccc1[C]=O + hydrogen atom ([H]); 378
- C-O: methyl radical ([CH3]) + [O]C(=O)c1ncccc1C=O; 368

## COC(=O)c1ncccc1NC(C)=O

- C-N: COC(=O)c1[c]cccn1 + CC([NH])=O; 482
- C-H: COC(=O)c1nc[c]cc1NC(C)=O + hydrogen atom ([H]); 473
- C-H: COC(=O)c1ncc[c]c1NC(C)=O + hydrogen atom ([H]); 470
- C-H: COC(=O)c1n[c]ccc1NC(C)=O + hydrogen atom ([H]); 452
- N-H: COC(=O)c1ncccc1[N]C(C)=O + hydrogen atom ([H]); 440
- C-C: CO[C]=O + CC(=O)Nc1[c]nccc1; 427
- C-O: methoxy radical (C[O]) + CC(=O)Nc1cccnc1[C]=O; 423
- C-H: [CH2]OC(=O)c1ncccc1NC(C)=O + hydrogen atom ([H]); 416
- C-H: [CH2]C(=O)Nc1cccnc1C(=O)OC + hydrogen atom ([H]); 409
- C-C: COC(=O)c1ncccc1N[C]=O + methyl radical ([CH3]); 373
- C-N: COC(=O)c1ncccc1[NH] + acetyl radical (C[C]=O); 370
- C-O: methyl radical ([CH3]) + CC(=O)Nc1cccnc1C([O])=O; 370

## COC(=O)c1ncccc1S

- C-H: COC(=O)c1nc[c]cc1S + hydrogen atom ([H]); 474
- C-H: COC(=O)c1ncc[c]c1S + hydrogen atom ([H]); 473
- C-H: COC(=O)c1n[c]ccc1S + hydrogen atom ([H]); 450
- C-O: methoxy radical (C[O]) + O=[C]c1ncccc1S; 418
- C-C: CO[C]=O + Sc1[c]nccc1; 416
- C-H: [CH2]OC(=O)c1ncccc1S + hydrogen atom ([H]); 415
- C-S: COC(=O)c1[c]cccn1 + sulfanyl radical ([SH]); 372
- C-O: methyl radical ([CH3]) + [O]C(=O)c1ncccc1S; 363
- S-H: COC(=O)c1ncccc1[S] + hydrogen atom ([H]); 353

## COC(=O)c1ncccc1SC

- C-H: COC(=O)c1nc[c]cc1SC + hydrogen atom ([H]); 473
- C-H: COC(=O)c1ncc[c]c1SC + hydrogen atom ([H]); 473
- C-H: COC(=O)c1n[c]ccc1SC + hydrogen atom ([H]); 452
- C-H: [CH2]OC(=O)c1ncccc1SC + hydrogen atom ([H]); 418
- C-O: methoxy radical (C[O]) + CSc1cccnc1[C]=O; 413
- C-C: CO[C]=O + CSc1[c]nccc1; 401
- C-H: [CH2]Sc1cccnc1C(=O)OC + hydrogen atom ([H]); 401
- C-S: COC(=O)c1[c]cccn1 + C[S]; 356
- C-O: methyl radical ([CH3]) + CSc1cccnc1C([O])=O; 342
- C-S: COC(=O)c1ncccc1[S] + methyl radical ([CH3]); 287

## COC(=O)c1ncccc1[Si](C)(C)C

- C-H: COC(=O)c1nc[c]cc1[Si](C)(C)C + hydrogen atom ([H]); 473
- C-H: COC(=O)c1ncc[c]c1[Si](C)(C)C + hydrogen atom ([H]); 460
- C-H: COC(=O)c1n[c]ccc1[Si](C)(C)C + hydrogen atom ([H]); 448
- C-Si: COC(=O)c1[c]cccn1 + C[Si](C)C; 439
- C-H: [CH2][Si](C)(C)c1cccnc1C(=O)OC + hydrogen atom ([H]); 422
- C-O: methoxy radical (C[O]) + C[Si](C)(C)c1cccnc1[C]=O; 419
- C-H: [CH2]OC(=O)c1ncccc1[Si](C)(C)C + hydrogen atom ([H]); 415
- C-C: CO[C]=O + C[Si](C)(C)c1[c]nccc1; 411
- C-Si: COC(=O)c1ncccc1[Si](C)C + methyl radical ([CH3]); 380
- C-O: methyl radical ([CH3]) + C[Si](C)(C)c1cccnc1C([O])=O; 364

## 2-methoxymethylpyridine (COCc1ccccn1)

- C-H: COCc1[c]cccn1 + hydrogen atom ([H]); 479
- C-H: COCc1cc[c]cn1 + hydrogen atom ([H]); 475
- C-H: COCc1c[c]ccn1 + hydrogen atom ([H]); 468
- C-H: COCc1ccc[c]n1 + hydrogen atom ([H]); 449
- C-H: [CH2]OCc1ccccn1 + hydrogen atom ([H]); 404
- C-C: [CH2]OC + [c]1ccccn1; 401
- C-H: CO[CH]c1ccccn1 + hydrogen atom ([H]); 350
- C-O: methyl radical ([CH3]) + [O]Cc1ccccn1; 348
- C-O: methoxy radical (C[O]) + [CH2]c1ccccn1; 312

## COOc1ncccc1-c1ccccc1

- C-C: COOc1[c]cccn1 + phenyl radical ([c]1ccccc1); 492
- C-H: COOc1nc[c]cc1-c1ccccc1 + hydrogen atom ([H]); 479
- C-H: COOc1ncccc1-c1cc[c]cc1 + hydrogen atom ([H]); 472
- C-H: COOc1ncccc1-c1c[c]ccc1 + hydrogen atom ([H]); 471
- C-H: COOc1ncc[c]c1-c1ccccc1 + hydrogen atom ([H]); 471
- C-H: COOc1ncccc1-c1[c]cccc1 + hydrogen atom ([H]); 471
- C-H: COOc1n[c]ccc1-c1ccccc1 + hydrogen atom ([H]); 453
- C-O: CO[O] + [c]1ncccc1-c1ccccc1; 333
- C-O: methyl radical ([CH3]) + [O]Oc1ncccc1-c1ccccc1; 299
- O-O: methoxy radical (C[O]) + [O]c1ncccc1-c1ccccc1; 81

## 2-dimethoxyphosphoryloxypyridine (COP(=O)(OC)Oc1ccccn1)

- C-H: COP(=O)(OC)Oc1[c]cccn1 + hydrogen atom ([H]); 481
- C-H: COP(=O)(OC)Oc1cc[c]cn1 + hydrogen atom ([H]); 480
- C-H: COP(=O)(OC)Oc1c[c]ccn1 + hydrogen atom ([H]); 472
- O-P: methoxy radical (C[O]) + CO[P](=O)Oc1ccccn1; 469
- C-H: COP(=O)(OC)Oc1ccc[c]n1 + hydrogen atom ([H]); 454
- C-O: COP([O])(=O)OC + [c]1ccccn1; 440
- C-H: [CH2]OP(=O)(OC)Oc1ccccn1 + hydrogen atom ([H]); 421
- O-P: CO[P](=O)OC + [O]c1ccccn1; 407
- C-O: methyl radical ([CH3]) + COP([O])(=O)Oc1ccccn1; 383